Computed positions (Å), a relaxed molecule. Atoms in the order of the SMILES, hydrogens last

C=C[C@H](S/C=C\C(N)=O)C(F)(F)F:

Bonds of each atom but hydrogen, with their lengths:
C1: C2 1.333, H14 1.080, H15 1.080
C2: C1 1.333, C3 1.497, H16 1.082
C3: C2 1.497, S4 1.831, C10 1.518, H17 1.092
S4: C3 1.831, C5 1.737
C5: S4 1.737, C6 1.342, H18 1.081
C6: C5 1.342, C7 1.469, H19 1.082
C7: C6 1.469, N8 1.361, O9 1.223
N8: C7 1.361, H20 1.001, H21 1.003
O9: C7 1.223
C10: C3 1.518, F11 1.332, F12 1.339, F13 1.339
F11: C10 1.332
F12: C10 1.339
F13: C10 1.339

Double bonds: C1=C2, C5=C6, C7=O9

Angles: C1–C2–C3 127°, C2–C3–S4 112°, C2–C3–C10 116°, S4–C3–C10 112°, C3–S4–C5 100°, S4–C5–C6 125°, C5–C6–C7 121°, C6–C7–N8 116°, C6–C7–O9 122°, N8–C7–O9 122°, C3–C10–F11 111°, C3–C10–F12 113°, C3–C10–F13 111°, F11–C10–F12 107°, F11–C10–F13 107°, F12–C10–F13 107°

C1: at (1.181, 2.249, -1.709)
C2: at (1.687, 1.532, -0.706)
C3: at (1.141, 1.397, 0.681)
S4: at (0.686, -0.330, 1.087)
C5: at (-0.362, -0.677, -0.254)
C6: at (-1.027, -1.829, -0.433)
C7: at (-0.916, -2.931, 0.532)
N8: at (-1.661, -4.038, 0.264)
O9: at (-0.179, -2.862, 1.505)
C10: at (0.041, 2.376, 1.051)
F11: at (-0.297, 2.257, 2.334)
F12: at (-1.072, 2.207, 0.326)
F13: at (0.443, 3.640, 0.867)
H14: at (0.294, 2.857, -1.605)
H15: at (1.671, 2.249, -2.671)
H16: at (2.577, 0.940, -0.875)
H17: at (1.942, 1.592, 1.397)
H18: at (-0.455, 0.112, -0.987)
H19: at (-1.650, -1.941, -1.310)
H20: at (-2.366, -4.029, -0.447)
H21: at (-1.679, -4.766, 0.954)